# Geometry (computed, gas phase, Å, at the energy minimum)

## CCc1coc(Br)c1, C6H7BrO

15
CCc1coc(Br)c1
C -0.355 -0.271 0.181
H 0.051 -1.650 -1.372
Br -1.647 2.196 3.137
C -0.035 0.600 1.280
O -2.262 0.548 1.044
H 0.935 0.852 1.669
C -1.224 1.049 1.745
H 2.241 -0.652 -2.065
H 0.956 0.558 -2.132
C 0.610 -1.015 -0.684
C 1.531 -0.083 -1.467
H 2.098 0.559 -0.793
H -2.402 -0.750 -0.568
H 1.210 -1.681 -0.062
C -1.707 -0.260 0.087

Rotational constants (GHz): 4.366, 0.606, 0.549

## CC(=O)[C@@H]1NN[C@@H]2[C@H]1CNCCC[C@H]2/N=N/C1CCNCC1, C15H28N6O

50
CC(=O)[C@@H]1NN[C@@H]2[C@H]1CNCCC[C@H]2/N=N/C1CCNCC1
H 0.095 -2.851 -1.387
H -0.416 4.090 -1.103
H -1.936 -2.813 0.865
H 1.015 3.751 -2.086
C -0.622 -0.189 -0.309
H -2.426 0.972 -0.481
H 1.730 -2.777 2.333
C -2.292 -0.266 -2.238
H -2.318 -3.504 -2.306
H -2.179 -1.846 -3.679
H -1.825 0.534 -2.818
H 0.795 -3.951 0.647
H 0.861 5.688 0.265
N 0.776 -2.468 2.180
H -2.708 -0.733 -0.198
C 2.636 2.933 0.007
H 0.021 -0.483 -1.139
N -0.140 1.107 0.197
N 2.726 5.263 -0.675
H -1.825 -4.982 3.808
H 3.051 2.610 -0.949
H -1.734 -3.239 3.401
H -0.371 -4.010 4.165
C 1.117 2.961 -0.097
C 3.162 4.319 0.346
N 0.655 1.657 -0.579
H -3.363 -0.233 -2.444
C 1.273 5.375 -0.707
C -0.921 -2.641 0.504
H 2.942 2.214 0.769
N -1.990 -2.706 -1.788
H 0.675 3.158 0.886
C 0.103 -3.459 1.337
H 1.108 -0.526 1.848
C 0.674 4.030 -1.088
H -0.651 -1.512 -2.896
H -0.889 -4.219 -0.892
C -2.085 -0.029 -0.749
C -0.506 -1.188 0.822
H 3.136 6.170 -0.501
H 2.805 4.602 1.350
H 4.251 4.310 0.372
C -1.185 -4.178 3.460
H 0.996 6.129 -1.443
C -1.728 -1.605 -2.716
N 0.883 -1.326 1.264
C -0.872 -3.129 -0.947
H -1.134 -0.834 1.649
C -0.614 -4.539 2.118
O -0.754 -5.639 1.625

Rotational constants (GHz): 0.507, 0.129, 0.109

## CP(C)[C@@H]1CC1=O, C5H9OP

16
CP(C)[C@@H]1CC1=O
C 1.752 0.310 1.498
C -1.801 0.569 -0.804
H -1.291 0.778 -1.745
H 1.198 0.711 -0.671
O 0.630 2.593 1.758
H 1.466 -0.412 2.251
H 2.807 0.367 1.272
H -2.744 0.066 -1.016
H 0.083 -1.384 -1.808
H 0.476 -2.420 -0.420
H -2.022 1.510 -0.301
C 0.939 1.515 1.340
C 0.744 0.505 0.294
H -1.155 -2.430 -1.085
C -0.294 -1.797 -0.872
P -0.789 -0.481 0.308

Rotational constants (GHz): 3.840, 1.475, 1.170

## C=Cc1csc(C(=O)OC)n1, C7H7NO2S

18
C=Cc1csc(C(=O)OC)n1
H -2.080 2.076 -0.126
O 2.060 -2.050 1.029
C 0.660 -0.655 -0.261
C -1.531 1.501 -2.071
H 2.241 -0.942 3.394
N -0.258 0.259 -0.370
C -0.529 0.510 -1.692
C 1.174 -1.130 3.323
C 1.210 -1.192 1.007
O 0.665 -0.628 2.079
H -2.967 2.934 -1.513
C 0.211 -0.241 -2.574
S 1.269 -1.286 -1.744
C -2.234 2.212 -1.186
H -1.687 1.639 -3.133
H 0.634 -0.590 4.091
H 0.992 -2.198 3.398
H 0.170 -0.218 -3.650

Rotational constants (GHz): 1.633, 0.663, 0.473